## Dissociation curves, computed (gas phase, molecules kept rigid in the shapes that they have in contact, zero with the same shapes far apart, ±0.1 kcal/mol)

### N/C=C/C(F)F and chloroform (ClC(Cl)Cl), C···Cl

distance (Å): energy (kcal/mol)
- 3.15: -3.5
- 3.35: -5.5
- 3.55: -5.9
- 3.75: -5.6
- 3.95: -5.1
- 4.25: -4.0
- 4.55: -3.1
- 5.05: -2.0
- 5.55: -1.3
- 6.55: -0.6
- 7.55: -0.3
- 9.55: -0.1

### C1CNOC1 and hydrogen bromide (Br), O···Br

- 2.83: -2.8
- 3.03: -6.3
- 3.23: -7.0
- 3.43: -6.6
- 3.63: -5.7
- 3.93: -4.3
- 4.23: -3.2
- 4.73: -1.9
- 5.23: -1.1
- 6.23: -0.5
- 7.23: -0.2
- 9.23: -0.1

### N#CCC(O)O and acetonitrile (CC#N), H···N

- 1.65: -6.2
- 1.85: -9.7
- 2.05: -10.5
- 2.25: -10.0
- 2.45: -9.0
- 2.75: -7.4
- 3.05: -5.9
- 3.55: -4.0
- 4.05: -2.7
- 5.05: -1.4
- 6.05: -0.8
- 8.05: -0.3

### methanethiol (CS) and hydrazine (NN), S···N

- 3.05: -2.2
- 3.25: -4.5
- 3.45: -5.1
- 3.65: -4.8
- 3.85: -4.2
- 4.15: -3.2
- 4.45: -2.3
- 4.95: -1.4
- 5.45: -0.9
- 6.45: -0.4
- 7.45: -0.2
- 9.45: -0.1

### C[C@@H](O)[C@@H]1CO1 and ethanol (CCO), H···O

- 1.46: -4.8
- 1.66: -10.1
- 1.86: -11.2
- 2.06: -10.6
- 2.26: -9.3
- 2.56: -7.2
- 2.86: -5.3
- 3.36: -3.1
- 3.86: -1.8
- 4.86: -0.6
- 5.86: -0.2
- 7.86: 0.0

### N[C@@H](O)CCCl and aniline (Nc1ccccc1), Cl···N

- 3.36: -4.9
- 3.56: -6.8
- 3.76: -7.3
- 3.96: -7.0
- 4.16: -6.3
- 4.46: -5.2
- 4.76: -4.1
- 5.26: -2.7
- 5.76: -1.8
- 6.76: -0.9
- 7.76: -0.4
- 9.76: -0.1